## Conformers of O=C[C@@H](Br)/C=C/c1cccs1, calculated (isolated molecules, atoms numbered as in the SMILES, hydrogens last, ±0.4 kJ/mol)

conformer: shape | energy above the lowest (kJ/mol)
1: O1-C2-C3-Br4 118°; C2-C3-C5-C6 126°; C5-C6-C7-C8 178° | 0.0
2: O1-C2-C3-Br4 -118°; C2-C3-C5-C6 136°; C5-C6-C7-C8 -179° | 0.8
3: O1-C2-C3-Br4 -120°; C2-C3-C5-C6 135°; C5-C6-C7-C8 0° | 4.7
4: O1-C2-C3-Br4 118°; C2-C3-C5-C6 126°; C5-C6-C7-C8 -6° | 4.7
5: O1-C2-C3-Br4 124°; C2-C3-C5-C6 12°; C5-C6-C7-C8 -176° | 5.1

18
O=C[C@@H](Br)/C=C/c1cccs1 conformer 1, 0.0 kJ/mol
O -1.9525 3.7588 1.2673
C -1.0545 3.4223 0.5406
C -1.1983 2.3205 -0.4839
Br -0.9014 3.2183 -2.2132
C -0.2061 1.2377 -0.3043
C -0.5646 -0.0486 -0.1834
C 0.3361 -1.1671 0.0036
C -0.0261 -2.4826 0.1636
C 1.0843 -3.3512 0.3196
C 2.2737 -2.6813 0.2741
S 2.0519 -0.9995 0.0424
H -0.0587 3.8959 0.5812
H -2.2225 1.9614 -0.4966
H 0.8378 1.5310 -0.2689
H -1.6168 -0.3085 -0.2295
H -1.0570 -2.8045 0.1685
H 1.0069 -4.4180 0.4570
H 3.2679 -3.0846 0.3616

18
O=C[C@@H](Br)/C=C/c1cccs1 conformer 2, 0.8 kJ/mol
O 0.2613 0.6962 3.7436
C -0.6820 1.3362 3.3581
C -1.0110 1.5263 1.8923
Br -0.8731 3.4883 1.6547
C -0.1148 0.8144 0.9628
C -0.5787 0.1314 -0.0924
C 0.2272 -0.6064 -1.0437
C -0.2334 -1.2981 -2.1375
C 0.8030 -1.9177 -2.8818
C 2.0351 -1.6876 -2.3392
S 1.9435 -0.7217 -0.9291
H -1.3663 1.8437 4.0563
H -2.0628 1.3159 1.7102
H 0.9443 0.8595 1.1835
H -1.6470 0.1079 -0.2814
H -1.2816 -1.3505 -2.3918
H 0.6445 -2.5039 -3.7729
H 2.9917 -2.0339 -2.6915

18
O=C[C@@H](Br)/C=C/c1cccs1 conformer 3, 4.7 kJ/mol
O 0.6852 0.5967 3.5721
C 0.9671 1.6438 3.0504
C 1.0017 1.8384 1.5494
Br 2.8799 2.3663 1.2076
C 0.6331 0.6464 0.7630
C -0.2085 0.7203 -0.2770
C -0.6314 -0.4045 -1.0923
C -0.3032 -1.7368 -1.0008
C -0.9316 -2.5283 -1.9921
C -1.7295 -1.7916 -2.8253
S -1.7151 -0.1382 -2.4038
H 1.2339 2.5356 3.6393
H 0.4276 2.7194 1.2700
H 1.0684 -0.2932 1.0759
H -0.6180 1.6885 -0.5460
H 0.3611 -2.1320 -0.2475
H -0.8016 -3.5950 -2.0855
H -2.3193 -2.1357 -3.6574

18
O=C[C@@H](Br)/C=C/c1cccs1 conformer 4, 4.7 kJ/mol
O -3.3099 2.2253 -1.8235
C -2.3741 2.3934 -1.0864
C -0.9657 1.9738 -1.4392
Br 0.0552 3.6603 -1.4708
C -0.3819 1.0494 -0.4421
C 0.1248 -0.1433 -0.7850
C 0.6934 -1.1030 0.1448
C 0.9443 -0.9846 1.4920
C 1.5029 -2.1572 2.0539
C 1.6720 -3.1525 1.1297
S 1.1546 -2.6626 -0.4203
H -2.4870 2.8605 -0.0933
H -0.9406 1.5810 -2.4505
H -0.3935 1.3747 0.5917
H 0.1160 -0.4294 -1.8311
H 0.7447 -0.0856 2.0549
H 1.7715 -2.2605 3.0934
H 2.0732 -4.1397 1.2817